## Enthalpies of isomers, computed (gas phase, 298.15 K)

### C6H8FNO2 (±0.8 kJ/mol)

isomer: ΔH relative to the lowest isomer listed (kJ/mol)
NC(=O)/C=C/[C@@H](C=O)CF: 5
NC(=O)/C=C\[C@@H](C=O)CF: 0

### C7H11F (±1.5 kJ/mol)

C[C@@H]1C[C@H]1/C=C/CF: 108
C=CC/C=C/CCF: 88
C=C(/C=C/CC)CF: 67
C=C[C@@H]1CCC[C@@H]1F: 15
FC[C@@H]1CC=CCC1: 0

### C9H19BrN2 (±2 kJ/mol)

CN(C)[C@@H]1CCCNCC[C@@H]1Br: 49
CN(C)[C@@H]1CC[C@](C)(Br)CCN1: 0

### C12H16O2 (±1 kJ/mol)

OCC/C=C\[C@@H](O)Cc1ccccc1: 1
OCC/C=C/[C@@H](O)Cc1ccccc1: 0

### C5H8FNO (±0.8 kJ/mol)

NCC(=O)/C=C\CF: 2
NCC(=O)/C=C/CF: 0

### C13H15F3N4O3S (±1.4 kJ/mol)

O=S(=O)(Nc1ccc2[nH]nnc2c1)[C@@H]1CCC[C@H](OC(F)(F)F)C1: 0
O=S(=O)(Nc1ccc2[nH]nnc2c1)[C@@H]1CCC[C@@H](OC(F)(F)F)C1: 0